Torsional energies (calculated, isolated molecules, the rest relaxed at each angle, atoms numbered as in the SMILES, hydrogens last, machine-learned potential, ±0.4 kJ/mol)

O=c1cc(C(F)(F)F)oc2ccccc12

C3-C4-C5-F6 angle (degrees): energy (kJ/mol)
- 0: 0.0
- 15: 1.0
- 30: 3.8
- 45: 7.2
- 60: 8.8
- 75: 7.0
- 90: 3.6
- 105: 1.0
- 120: 0.0
- 135: 0.9
- 150: 3.6
- 165: 7.0
- 180: 8.8
- 195: 7.0
- 210: 3.6
- 225: 0.9
- 240: 0.0
- 255: 1.0
- 270: 3.6
- 285: 7.0
- 300: 8.8
- 315: 7.2
- 330: 3.8
- 345: 1.0

O=S1(=O)CCC=C1c1ccncc1

C6-C7-C8-C9 angle (degrees): energy (kJ/mol)
- 0: 1.4
- 15: 0.5
- 30: 0.0
- 45: 1.1
- 60: 3.5
- 75: 6.2
- 90: 7.9
- 105: 6.3
- 120: 3.5
- 135: 1.0
- 150: 0.0
- 165: 0.6
- 180: 1.4
- 195: 0.6
- 210: 0.0
- 225: 1.0
- 240: 3.5
- 255: 6.3
- 270: 7.9
- 285: 6.2
- 300: 3.5
- 315: 1.1
- 330: 0.0
- 345: 0.5